Enthalpies of homolysis, calculated (isolated molecules, 298.15 K, from a machine-learned potential, ±0.02 eV)

CC(C)c1cc(C(=O)O)ccn1:

| bond | radicals formed | enthalpy of homolysis (eV) |
| --- | --- | --- |
| C-H | CC(C)c1cc(C(=O)O)[c]cn1 + [H] (hydrogen atom) | 4.977 |
| C-H | CC(C)c1[c]c(C(=O)O)ccn1 + [H] (hydrogen atom) | 4.944 |
| C-O | CC(C)c1cc([C]=O)ccn1 + [OH] (hydroxyl radical) | 4.778 |
| O-H | CC(C)c1cc(C([O])=O)ccn1 + [H] (hydrogen atom) | 4.775 |
| C-H | CC(C)c1cc(C(=O)O)c[c]n1 + [H] (hydrogen atom) | 4.651 |
| C-C | CC(C)c1c[c]ccn1 + O=[C]O | 4.536 |
| C-H | [CH2]C(C)c1cc(C(=O)O)ccn1 + [H] (hydrogen atom) | 4.431 |
| C-C | C[CH]C (isopropyl radical) + O=C(O)c1c[c]ncc1 | 4.280 |
| C-H | C[C](C)c1cc(C(=O)O)ccn1 + [H] (hydrogen atom) | 3.739 |
| C-C | [CH3] (methyl radical) + C[CH]c1cc(C(=O)O)ccn1 | 3.343 |

CC(C)c1cc(C2CC2)ccn1:

| bond | radicals formed | enthalpy of homolysis (eV) |
| --- | --- | --- |
| C-H | CC(C)c1cc(C2CC2)[c]cn1 + [H] (hydrogen atom) | 4.899 |
| C-C | CC(C)c1c[c]ccn1 + [CH]1CC1 | 4.890 |
| C-H | CC(C)c1[c]c(C2CC2)ccn1 + [H] (hydrogen atom) | 4.865 |
| C-H | CC(C)c1cc(C2[CH]C2)ccn1 + [H] (hydrogen atom) | 4.703 |
| C-H | CC(C)c1cc(C2CC2)c[c]n1 + [H] (hydrogen atom) | 4.628 |
| C-H | [CH2]C(C)c1cc(C2CC2)ccn1 + [H] (hydrogen atom) | 4.435 |
| C-H | CC(C)c1cc([C]2CC2)ccn1 + [H] (hydrogen atom) | 4.282 |
| C-C | C[CH]C (isopropyl radical) + [c]1cc(C2CC2)ccn1 | 4.245 |
| C-H | C[C](C)c1cc(C2CC2)ccn1 + [H] (hydrogen atom) | 3.758 |
| C-C | [CH3] (methyl radical) + C[CH]c1cc(C2CC2)ccn1 | 3.363 |

CC(C)c1cc(CN)ccn1:

| bond | radicals formed | enthalpy of homolysis (eV) |
| --- | --- | --- |
| C-H | CC(C)c1cc(CN)[c]cn1 + [H] (hydrogen atom) | 4.915 |
| C-H | CC(C)c1[c]c(CN)ccn1 + [H] (hydrogen atom) | 4.883 |
| C-H | CC(C)c1cc(CN)c[c]n1 + [H] (hydrogen atom) | 4.631 |
| C-H | [CH2]C(C)c1cc(CN)ccn1 + [H] (hydrogen atom) | 4.436 |
| N-H | CC(C)c1cc(C[NH])ccn1 + [H] (hydrogen atom) | 4.337 |
| C-C | C[CH]C (isopropyl radical) + NCc1c[c]ncc1 | 4.241 |
| C-C | CC(C)c1c[c]ccn1 + [CH2]N | 4.114 |
| C-H | C[C](C)c1cc(CN)ccn1 + [H] (hydrogen atom) | 3.752 |
| C-H | CC(C)c1cc([CH]N)ccn1 + [H] (hydrogen atom) | 3.441 |
| C-C | [CH3] (methyl radical) + C[CH]c1cc(CN)ccn1 | 3.350 |
| C-N | [CH2]c1ccnc(C(C)C)c1 + [NH2] (amino radical) | 3.210 |

CC(C)c1cc(Cl)ccn1:

| bond | radicals formed | enthalpy of homolysis (eV) |
| --- | --- | --- |
| C-H | CC(C)c1cc(Cl)[c]cn1 + [H] (hydrogen atom) | 5.002 |
| C-H | CC(C)c1[c]c(Cl)ccn1 + [H] (hydrogen atom) | 4.967 |
| C-H | CC(C)c1cc(Cl)c[c]n1 + [H] (hydrogen atom) | 4.643 |
| C-H | [CH2]C(C)c1cc(Cl)ccn1 + [H] (hydrogen atom) | 4.429 |
| C-C | C[CH]C (isopropyl radical) + Clc1c[c]ncc1 | 4.274 |
| C-Cl | CC(C)c1c[c]ccn1 + [Cl] (chlorine atom) | 4.169 |
| C-H | C[C](C)c1cc(Cl)ccn1 + [H] (hydrogen atom) | 3.748 |
| C-C | [CH3] (methyl radical) + C[CH]c1cc(Cl)ccn1 | 3.353 |